# Computed conformers (isolated molecules, atoms numbered as in the SMILES, hydrogens last, ±0.004 eV)

## C(C[C@@H]1CS[C@H]2CNCC[C@@H]2C1)CN1CC[C@@H]2CCOC[C@H]21

conformer  shape                                                                                                                                                                                                                                      relative energy (eV)
1          C13-C1-C2-C3 178°; C1-C2-C3-C4 -172°; C2-C1-C13-N14 -176°; C1-C13-N14-C15 -65°; C2 on C3 equatorial; C7 on C6 equatorial; C10 on C11 equatorial; S5 on C6 equatorial; C12 on C11 equatorial; C16 on C17 equatorial; N14 on C22 equatorial  0.000
2          C13-C1-C2-C3 168°; C1-C2-C3-C4 -173°; C2-C1-C13-N14 66°; C1-C13-N14-C15 -85°; C2 on C3 equatorial; C7 on C6 equatorial; C10 on C11 equatorial; S5 on C6 equatorial; C12 on C11 equatorial; C16 on C17 equatorial; N14 on C22 equatorial    0.044
3          C13-C1-C2-C3 166°; C1-C2-C3-C4 -174°; C2-C1-C13-N14 69°; C1-C13-N14-C15 -82°; C2 on C3 equatorial; C7 on C6 equatorial; C10 on C11 equatorial; S5 on C6 equatorial; C12 on C11 equatorial; C16 on C17 equatorial; N14 on C22 equatorial    0.064
4          C13-C1-C2-C3 -175°; C1-C2-C3-C4 -66°; C2-C1-C13-N14 -61°; C1-C13-N14-C15 86°; C2 on C3 equatorial; C7 on C6 equatorial; C10 on C11 equatorial; S5 on C6 equatorial; C12 on C11 equatorial; C16 on C17 equatorial; N14 on C22 equatorial    0.109
5          C13-C1-C2-C3 -65°; C1-C2-C3-C4 -68°; C2-C1-C13-N14 -61°; C1-C13-N14-C15 87°; C2 on C3 equatorial; C7 on C6 equatorial; C10 on C11 equatorial; S5 on C6 equatorial; C12 on C11 equatorial; C16 on C17 equatorial; N14 on C22 equatorial     0.119

## C(C[C@@H]1CS[C@H]2CNCC[C@@H]2C1)CN1CC[C@H]2CCOC[C@H]21

conformer  shape                                                                                                                                                                                                                                 relative energy (eV)
1          C13-C1-C2-C3 -58°; C1-C2-C3-C4 -58°; C2-C1-C13-N14 -179°; C1-C13-N14-C15 -167°; C2 on C3 equatorial; C7 on C6 equatorial; C10 on C11 equatorial; S5 on C6 equatorial; C12 on C11 equatorial; C16 on C17 axial; N14 on C22 equatorial  0.000
2          C13-C1-C2-C3 99°; C1-C2-C3-C4 -60°; C2-C1-C13-N14 63°; C1-C13-N14-C15 -166°; C2 on C3 equatorial; C7 on C6 equatorial; C10 on C11 equatorial; S5 on C6 equatorial; C12 on C11 equatorial; C16 on C17 axial; N14 on C22 equatorial     0.050
3          C13-C1-C2-C3 -67°; C1-C2-C3-C4 -149°; C2-C1-C13-N14 82°; C1-C13-N14-C15 -166°; C2 on C3 equatorial; C7 on C6 equatorial; C10 on C11 equatorial; S5 on C6 equatorial; C12 on C11 equatorial; C16 on C17 axial; N14 on C22 equatorial   0.068
4          C13-C1-C2-C3 -56°; C1-C2-C3-C4 -57°; C2-C1-C13-N14 -78°; C1-C13-N14-C15 -161°; C2 on C3 equatorial; C7 on C6 equatorial; C10 on C11 equatorial; S5 on C6 equatorial; C12 on C11 equatorial; C16 on C17 axial; N14 on C22 equatorial   0.073
5          C13-C1-C2-C3 101°; C1-C2-C3-C4 -59°; C2-C1-C13-N14 -177°; C1-C13-N14-C15 68°; C2 on C3 equatorial; C7 on C6 equatorial; C10 on C11 equatorial; S5 on C6 equatorial; C12 on C11 equatorial; C16 on C17 axial; N14 on C22 equatorial    0.128

## C(CC[C@@H]1C[C@@H]2CCCC[C@@H]2S1)COC1CC1

conformer  shape                                                                                                                                   relative energy (eV)
1          C13-C1-C2-C3 172°; C1-C2-C3-C4 61°; C2-C3-C4-C5 179°; C2-C1-C13-O14 62°; C1-C13-O14-C15 179°; C5 on C6 axial; S12 on C11 equatorial     0.000
2          C13-C1-C2-C3 76°; C1-C2-C3-C4 -174°; C2-C3-C4-C5 -175°; C2-C1-C13-O14 66°; C1-C13-O14-C15 -173°; C5 on C6 axial; S12 on C11 equatorial  0.001
3          C13-C1-C2-C3 178°; C1-C2-C3-C4 179°; C2-C3-C4-C5 -66°; C2-C1-C13-O14 -179°; C1-C13-O14-C15 -74°; C5 on C6 axial; S12 on C11 equatorial  0.038
4          C13-C1-C2-C3 -178°; C1-C2-C3-C4 87°; C2-C3-C4-C5 -68°; C2-C1-C13-O14 66°; C1-C13-O14-C15 -178°; C5 on C6 axial; S12 on C11 equatorial   0.051
5          C13-C1-C2-C3 62°; C1-C2-C3-C4 171°; C2-C3-C4-C5 57°; C2-C1-C13-O14 55°; C1-C13-O14-C15 77°; C5 on C6 axial; S12 on C11 equatorial       0.069

## C(CC[C@@H]1C[C@@H]2CCCC[C@H]2S1)COC1CC1

conformer  shape                                                                                                                                          relative energy (eV)
1          C13-C1-C2-C3 -67°; C1-C2-C3-C4 -176°; C2-C3-C4-C5 -177°; C2-C1-C13-O14 -178°; C1-C13-O14-C15 180°; C5 on C6 equatorial; S12 on C11 equatorial  0.000
2          C13-C1-C2-C3 60°; C1-C2-C3-C4 56°; C2-C3-C4-C5 179°; C2-C1-C13-O14 179°; C1-C13-O14-C15 -73°; C5 on C6 equatorial; S12 on C11 equatorial       0.041
3          C13-C1-C2-C3 -180°; C1-C2-C3-C4 88°; C2-C3-C4-C5 -66°; C2-C1-C13-O14 66°; C1-C13-O14-C15 -175°; C5 on C6 equatorial; S12 on C11 equatorial     0.044
4          C13-C1-C2-C3 80°; C1-C2-C3-C4 171°; C2-C3-C4-C5 58°; C2-C1-C13-O14 -64°; C1-C13-O14-C15 -179°; C5 on C6 equatorial; S12 on C11 equatorial      0.060
5          C13-C1-C2-C3 -79°; C1-C2-C3-C4 166°; C2-C3-C4-C5 54°; C2-C1-C13-O14 71°; C1-C13-O14-C15 -176°; C5 on C6 equatorial; S12 on C11 equatorial      0.065

## C(CC[C@@H]1C[C@H]2CCCC[C@H]2S1)COC1CC1

conformer  shape                                                                                                                                    relative energy (eV)
1          C13-C1-C2-C3 67°; C1-C2-C3-C4 177°; C2-C3-C4-C5 -177°; C2-C1-C13-O14 176°; C1-C13-O14-C15 -180°; C5 on C6 equatorial; S12 on C11 axial   0.000
2          C13-C1-C2-C3 -174°; C1-C2-C3-C4 -61°; C2-C3-C4-C5 -160°; C2-C1-C13-O14 -62°; C1-C13-O14-C15 177°; C5 on C6 equatorial; S12 on C11 axial  0.025
3          C13-C1-C2-C3 60°; C1-C2-C3-C4 177°; C2-C3-C4-C5 54°; C2-C1-C13-O14 56°; C1-C13-O14-C15 -176°; C5 on C6 axial; S12 on C11 equatorial      0.048
4          C13-C1-C2-C3 58°; C1-C2-C3-C4 77°; C2-C3-C4-C5 -70°; C2-C1-C13-O14 57°; C1-C13-O14-C15 -174°; C5 on C6 equatorial; S12 on C11 axial      0.069
5          C13-C1-C2-C3 73°; C1-C2-C3-C4 173°; C2-C3-C4-C5 -76°; C2-C1-C13-O14 -69°; C1-C13-O14-C15 -178°; C5 on C6 axial; S12 on C11 equatorial    0.094

## C(/CCOc1ccc2c(c1)NCC2)=N/[C@@H]1CN[C@H]2CCOC[C@H]2C1

conformer  shape                                                                                          relative energy (eV)
1          N14-C1-C2-C3 92°; C1-C2-C3-O4 -173°; C2-C3-O4-C5 82°; C3-O4-C5-C6 66°; C1-N14-C15-C16 -151°    0.000
2          N14-C1-C2-C3 -173°; C1-C2-C3-O4 64°; C2-C3-O4-C5 -180°; C3-O4-C5-C6 -1°; C1-N14-C15-C16 -146°  0.012
3          N14-C1-C2-C3 156°; C1-C2-C3-O4 66°; C2-C3-O4-C5 -176°; C3-O4-C5-C6 -4°; C1-N14-C15-C16 -158°   0.051
4          N14-C1-C2-C3 -89°; C1-C2-C3-O4 74°; C2-C3-O4-C5 -171°; C3-O4-C5-C6 58°; C1-N14-C15-C16 -122°   0.066
5          N14-C1-C2-C3 121°; C1-C2-C3-O4 174°; C2-C3-O4-C5 -76°; C3-O4-C5-C6 -6°; C1-N14-C15-C16 -90°    0.070